Distorted molecules: computed positions (Å) and forces (eV/Å, ±0.009); atoms in the order of the SMILES, hydrogens last

OCC/N=C/C=C\C1CC1

Energy above the relaxed shape: 0.26 eV

{"atoms": ["O", "C", "C", "N", "C", "C", "C", "C", "C", "C", "H", "H", "H", "H", "H", "H", "H", "H", "H", "H", "H", "H", "H"],
 "positions": [[2.9, 3.0, 1.47], [2.95, 2.21, 0.34], [2.47, 0.77, 0.66], [1.13, 0.89, 1.13], [0.26, 0.1, 0.68], [-1.12, 0.11, 1.08], [-2.11, -0.69, 0.64], [-1.91, -1.78, -0.37], [-1.4, -1.46, -1.76], [-2.84, -1.81, -1.52], [2.04, 2.87, 1.85], [2.39, 2.62, -0.51], [3.99, 2.17, 0.0], [3.09, 0.41, 1.44], [2.56, 0.16, -0.23], [0.5, -0.65, -0.13], [-1.39, 0.88, 1.82], [-3.09, -0.62, 1.05], [-1.63, -2.76, 0.0], [-1.18, -0.43, -1.95], [-0.8, -2.15, -2.27], [-3.6, -1.07, -1.58], [-3.17, -2.81, -1.88]],
 "forces": [[0.31, 0.73, 0.43], [0.58, -1.36, -0.73], [-0.25, 1.75, -1.54], [-0.1, 0.49, 1.15], [0.04, -1.77, -2.16], [-1.59, 1.18, 1.32], [1.45, -0.51, -0.38], [0.1, -0.03, -0.03], [-0.76, 1.08, 0.71], [-0.32, -1.52, -0.78], [-0.47, -0.06, 0.24], [-0.23, -0.01, 0.19], [-0.1, 0.04, 0.14], [0.72, -0.55, 0.94], [0.07, -0.34, -0.12], [0.03, 0.56, 0.84], [0.27, -0.5, -0.45], [-0.38, 0.21, 0.22], [0.06, 0.08, 0.25], [0.0, 0.07, -0.03], [0.64, -0.83, -0.41], [-0.28, 0.54, -0.08], [0.2, 0.76, 0.3]]}

C#CC1=CCC[C@H]1OC(F)(F)F

Energy above the relaxed shape: 2.17 eV

{"atoms": ["C", "C", "C", "C", "C", "C", "C", "O", "C", "F", "F", "F", "H", "H", "H", "H", "H", "H", "H"],
 "positions": [[0.41, 1.71, -2.97], [0.34, 1.44, -1.8], [0.26, 1.06, -0.43], [0.07, 1.86, 0.63], [0.0, 1.09, 1.91], [0.65, -0.07, 1.36], [0.32, -0.39, -0.01], [-0.95, -0.98, -0.37], [-0.91, -2.27, -0.71], [-0.35, -3.04, 0.23], [-0.2, -2.48, -1.83], [-2.14, -2.69, -0.92], [0.46, 1.95, -4.0], [-0.05, 2.93, 0.56], [-1.03, 1.07, 2.28], [0.61, 1.53, 2.7], [1.56, -0.4, 1.73], [-0.02, -1.13, 2.01], [1.11, -0.94, -0.51]],
 "forces": [[0.0, -0.01, 0.0], [-0.06, 0.16, 0.02], [-0.27, 0.47, -1.24], [-0.44, 1.44, -0.28], [0.32, 2.89, -0.27], [-4.28, -8.47, 5.09], [0.68, 1.2, -2.4], [0.13, 0.18, 0.64], [0.12, -0.23, 0.12], [-0.04, 0.03, -0.07], [-0.03, 0.04, 0.01], [0.0, 0.04, -0.02], [0.01, 0.0, -0.03], [-0.05, 0.04, -0.15], [0.12, -0.57, -0.15], [-0.07, 0.18, 0.01], [2.13, 0.23, 0.17], [1.79, 2.37, -1.43], [-0.06, 0.01, -0.02]]}